Relaxed molecules, calculated positions (Å). Atoms in the order of the SMILES, hydrogens last

# O=NOC[C@H](O)CF

Double bond: O1=N2

atom x y z
O1 0.668 -1.200 3.345
N2 0.206 -0.357 2.683
O3 -0.328 -0.899 1.471
C4 -0.839 0.164 0.665
C5 0.153 0.529 -0.421
O6 -0.442 1.588 -1.141
C7 0.441 -0.642 -1.327
F8 1.309 -0.209 -2.325
H9 -1.042 1.035 1.285
H10 -1.772 -0.187 0.226
H11 1.090 0.854 0.045
H12 0.111 1.767 -1.906
H13 0.917 -1.458 -0.789
H14 -0.472 -0.986 -1.812

# O=S(=O)(O)Cc1ccc(Cl)cc1

Double bonds: O1=S2, S2=O3
Aromatic bonds: C6:C7, C6:C12, C7:C8, C8:C9, C9:C11, C11:C12

atom x y z
O1 -0.968 -2.392 1.238
S2 -0.814 -1.294 2.131
O3 -0.739 -1.477 3.534
O4 -2.014 -0.287 1.877
C5 0.589 -0.327 1.622
C6 0.504 0.114 0.193
C7 0.839 -0.759 -0.841
C8 0.747 -0.355 -2.166
C9 0.311 0.932 -2.453
Cl10 0.199 1.443 -4.101
C11 -0.033 1.816 -1.440
C12 0.064 1.399 -0.118
H13 -2.367 -0.452 0.994
H14 1.442 -0.980 1.805
H15 0.636 0.513 2.313
H16 1.166 -1.763 -0.610
H17 1.012 -1.026 -2.970
H18 -0.368 2.813 -1.685
H19 -0.203 2.082 0.676